**Conformers of C[C@@H]1CO[C@@H]2N[C@H](OC(F)(F)F)CCCC[C@@H]12, calculated (isolated molecules, atoms numbered as in the SMILES, hydrogens last, ±0.4 kJ/mol)**

| conformer | shape | relative energy (kJ/mol) |
| --- | --- | --- |
| 1 | N6-C7-O8-C9 87°; C7-O8-C9-F10 69° | 0.0 |
| 2 | N6-C7-O8-C9 98°; C7-O8-C9-F10 -172° | 1.0 |
| 3 | N6-C7-O8-C9 92°; C7-O8-C9-F10 -55° | 5.8 |
| 4 | N6-C7-O8-C9 105°; C7-O8-C9-F10 64° | 8.9 |